## Electron affinities of radicals (computed, gas phase, 298.15 K, ±2 kJ/mol)

| radical | anion | electron affinity (kJ/mol) |
| --- | --- | --- |
| [CH2]C(=O)OC(C)OO | [CH2-]C(=O)OC(C)OO | 234 |
| CC(=O)OC(C)O[O] | CC(=O)OC(C)O[O-] | 176 |
| CN([CH]C=O)N=O | CN([CH-]C=O)N=O | 219 |
| [C]#CC(O)C(=O)OCS | [C-]#CC(O)C(=O)OCS | 344 |
| C#C[C](O)C(=O)OCS | C#C[C-](O)C(=O)OCS | 179 |
| C#CC([O])C(=O)OCS | C#CC([O-])C(=O)OCS | 276 |
| C#CC(O)C(=O)OC[S] | C#CC(O)C(=O)OC[S-] | 264 |
| COCCCB([O])O | COCCCB([O-])O | 297 |
| [C]#CCC(N)(O)CC=C | [C-]#CCC(N)(O)CC=C | 328 |
| C#CCC([NH])(O)CC=C | C#CCC([NH-])(O)CC=C | 170 |
| C#CCC(N)([O])CC=C | C#CCC(N)([O-])CC=C | 239 |
| C=CC1CCCC1[NH] | C=CC1CCCC1[NH-] | 95 |
| CSCOC(=O)[C](N)O | CSCOC(=O)[C-](N)O | 108 |
| CSCOC(=O)C([NH])O | CSCOC(=O)C([NH-])O | 186 |
| CSCOC(=O)C(N)[O] | CSCOC(=O)C(N)[O-] | 283 |
| CP(C)(=O)[CH]C(=O)O | CP(C)(=O)[CH-]C(=O)O | 272 |
| CP(C)(=O)CC([O])=O | CP(C)(=O)CC(=O)[O-] | 382 |
| CC1[CH]C(=O)N(C)C1 | CC1[CH-]C(=O)N(C)C1 | 145 |